## Conformers, computed (isolated molecules, atoms numbered as in the SMILES, hydrogens last, ±0.4 kJ/mol)

### CC[C@@H]1CCCN(C(=O)N[C@@H]2C[C@H](/C=C\c3ccccc3)CS2)C1

conformer: shape, ΔE (kJ/mol)
1: C1-C2-C3-C4 -164°; C6-N7-C8-O9 3°; N7-C8-N10-C11 -168°; C8-N10-C11-C12 -79°; C12-C13-C14-C15 109°, 0.00
2: C1-C2-C3-C4 -56°; C6-N7-C8-O9 178°; N7-C8-N10-C11 176°; C8-N10-C11-C12 -74°; C12-C13-C14-C15 -179°, 8.91
3: C1-C2-C3-C4 -179°; C6-N7-C8-O9 179°; N7-C8-N10-C11 -167°; C8-N10-C11-C12 -160°; C12-C13-C14-C15 134°, 10.02
4: C1-C2-C3-C4 -62°; C6-N7-C8-O9 179°; N7-C8-N10-C11 175°; C8-N10-C11-C12 -79°; C12-C13-C14-C15 133°, 11.49
5: C1-C2-C3-C4 -73°; C6-N7-C8-O9 -173°; N7-C8-N10-C11 174°; C8-N10-C11-C12 -88°; C12-C13-C14-C15 131°, 12.53

### CC[C@@H]1CCCN(C(=O)N[C@H]2C[C@@H](/C=C/c3ccccc3)CS2)C1

1: C1-C2-C3-C4 -64°; C6-N7-C8-O9 5°; N7-C8-N10-C11 -171°; C8-N10-C11-C12 74°; C12-C13-C14-C15 -122°, 0.00
2: C1-C2-C3-C4 -173°; C6-N7-C8-O9 152°; N7-C8-N10-C11 -171°; C8-N10-C11-C12 73°; C12-C13-C14-C15 -4°, 0.11
3: C1-C2-C3-C4 -174°; C6-N7-C8-O9 5°; N7-C8-N10-C11 -172°; C8-N10-C11-C12 74°; C12-C13-C14-C15 125°, 2.95
4: C1-C2-C3-C4 -62°; C6-N7-C8-O9 -13°; N7-C8-N10-C11 169°; C8-N10-C11-C12 94°; C12-C13-C14-C15 125°, 3.83
5: C1-C2-C3-C4 62°; C6-N7-C8-O9 -169°; N7-C8-N10-C11 171°; C8-N10-C11-C12 102°; C12-C13-C14-C15 -3°, 9.61